Bond dissociation enthalpies of C[Si](C)(C)C(F)(F)c1ccncn1 (calculated, isolated molecules, 298.15 K, from a machine-learned potential, ±0.6 kcal/mol):

bond	radicals formed	bond dissociation enthalpy (kcal/mol)
C-H	C[Si](C)(C)C(F)(F)c1[c]cncn1 + [H]	115.4
C-H	C[Si](C)(C)C(F)(F)c1ccn[c]n1 + [H]	109.0
C-H	C[Si](C)(C)C(F)(F)c1c[c]ncn1 + [H]	107.0
C-H	[CH2][Si](C)(C)C(F)(F)c1ccncn1 + [H]	101.2
C-F	C[Si](C)(C)[C](F)c1ccncn1 + [F]	100.5
C-C	C[Si](C)(C)[C](F)F + [c]1ccncn1	94.2
C-Si	[CH3] + C[Si](C)C(F)(F)c1ccncn1	93.6
C-Si	C[Si](C)C + F[C](F)c1ccncn1	82.4